Tautomers (computed, gas phase, 298.15 K, from a machine-learned potential, ±0.4 kcal/mol)

tautomer A          tautomer B       ΔH (A to B) (kcal/mol)  ΔG (A to B) (kcal/mol)
NC(F)=C(O)OCO       NC(F)C(=O)OCO    -30.0                   -30.1
N=C(F)C(O)OCO       NC(F)C(=O)OCO    -18.1                   -18.2
NC(O)=C1CCOC1=O     NC(=O)C1CCOC1=O  -10.0                   -10.2
NC(=O)C1=C(O)OCC1   NC(=O)C1CCOC1=O  -12.4                   -12.2
N=C(O)C1=C(O)OCC1   NC(=O)C1CCOC1=O  -26.8                   -27.1
N=C(O)C1CCOC1=O     NC(=O)C1CCOC1=O  -12.9                   -13.4
Cc1coc(=N)[nH]1     Cc1coc(N)n1      -9.5                    -9.0
N=c1nc(C=O)cc[nH]1  Nc1nccc(C=O)n1   -17.0                   -17.0
N=c1nccc(C=O)[nH]1  Nc1nccc(C=O)n1   -16.8                   -16.8
CCC1=C(O)NC(=O)C1   CCC1CC(=O)NC1=O  -24.2                   -23.4
CCC1CC(=O)N=C1O     CCC1CC(=O)NC1=O  -16.4                   -16.5
CCC1C=C(O)N=C1O     CCC1CC(=O)NC1=O  -33.4                   -33.6
CCC1=C(O)N=C(O)C1   CCC1CC(=O)NC1=O  -32.5                   -32.2
C=C(S)P(C)C         CC(=S)P(C)C      -3.4                    -3.4